Distorted molecules, calculated positions (Å) and forces (kJ/mol/Å, ±0.9). Atoms in the order of the SMILES, hydrogens last

COC(=O)/C=C/C=C/C=C\F

Energy above the relaxed shape: 201.4 kJ/mol

20
positions, forces
C 3.807 2.812 0.493 344.1 253.7 33.2
O 3.048 2.057 1.259 -642.0 -425.9 -272.7
C 1.938 1.497 0.029 33.3 10.5 59.6
O 2.013 1.822 -1.131 67.7 -3.0 238.4
C 0.930 0.592 0.606 64.4 37.3 50.4
C -0.015 0.040 -0.173 -9.7 -3.8 -18.8
C -1.029 -0.858 0.319 4.8 2.9 7.5
C -1.970 -1.407 -0.475 -4.0 -1.8 -4.4
C -2.986 -2.308 0.020 3.3 0.9 3.8
C -3.929 -2.872 -0.735 -1.2 0.2 -5.7
F -4.009 -2.635 -2.052 1.0 -0.3 4.4
H 4.407 3.067 1.359 165.1 141.1 -67.3
H 4.411 2.317 -0.263 -2.6 -24.8 -12.3
H 3.358 3.702 0.060 -26.5 8.2 -6.0
H 0.986 0.392 1.667 4.7 4.7 -4.7
H -0.012 0.283 -1.229 -4.5 -3.3 -1.2
H -1.022 -1.094 1.378 1.6 1.6 -1.5
H -1.979 -1.174 -1.532 0.1 0.3 -0.5
H -2.998 -2.556 1.073 -0.1 0.4 -1.7
H -4.693 -3.548 -0.386 0.5 1.0 -0.7

O=C(O)CC(=O)CC(=O)c1cccs1

Energy above the relaxed shape: 593.9 kJ/mol

22
positions, forces
O 1.175 2.326 0.726 -63.4 76.5 -38.6
C 2.017 2.097 -0.096 285.5 -341.8 203.9
O 2.476 2.845 -1.052 -232.1 495.7 25.7
C 2.962 0.803 0.034 -636.0 -80.7 -71.5
C 2.215 -0.346 0.900 -7.0 50.8 -268.7
O 2.898 -1.201 1.369 121.4 -68.2 106.3
C 0.698 -0.613 0.920 68.8 580.0 -187.7
C -0.023 -0.498 -0.476 357.9 184.0 -60.2
O 0.697 -0.144 -1.522 -409.3 -175.7 407.5
C -1.506 -0.719 -0.349 1181.0 549.8 -1498.2
C -2.182 -1.132 0.486 -1544.6 -429.5 226.8
C -3.694 -1.324 0.188 943.2 278.1 -659.6
C -3.686 -1.151 -1.180 -301.1 -51.4 -19.8
S -2.181 -0.656 -1.953 -219.7 -34.6 40.6
H 1.946 3.795 -0.821 187.2 -319.9 -133.2
H 3.868 0.885 0.442 334.2 109.3 168.3
H 3.064 0.401 -0.963 -0.3 -26.1 -21.6
H 0.359 0.236 1.619 -28.0 -132.3 -99.8
H 0.601 -1.516 1.320 -67.6 -359.0 174.0
H -1.961 -1.193 1.330 364.2 -127.1 1264.7
H -4.321 -1.646 0.810 -502.1 -232.9 446.3
H -4.681 -1.348 -1.693 167.7 54.9 -5.1

O=[N+]([O-])[C@H]1CC[C@@H](Br)CC1

Energy above the relaxed shape: 24.1 kJ/mol

20
positions, forces
O -0.953 2.831 1.734 0.5 -1.7 -2.3
N -0.082 2.254 1.098 3.4 -1.8 5.9
O 1.023 2.707 0.849 1.2 0.4 -1.8
C -0.396 0.880 0.583 -10.9 -30.1 -9.1
C -0.324 0.881 -0.936 -3.0 0.3 -2.2
C -0.647 -0.514 -1.461 0.5 2.5 34.9
C 0.243 -1.585 -0.851 41.1 -48.2 55.5
Br 2.072 -1.406 -1.542 5.7 1.3 -8.7
C 0.310 -1.577 0.700 -397.0 377.2 -208.5
C 0.573 -0.122 1.189 41.6 -70.1 15.8
H -1.413 0.695 0.924 0.7 1.1 -1.1
H 0.680 1.176 -1.240 0.9 0.5 -0.3
H -1.028 1.606 -1.345 0.4 0.5 0.3
H -0.573 -0.535 -2.546 3.4 -4.4 -0.4
H -1.679 -0.772 -1.200 -0.5 0.6 -0.9
H -0.056 -2.572 -1.189 -1.2 -0.4 -9.3
H -0.745 -1.815 1.006 85.1 -15.2 -0.3
H 0.959 -2.242 1.072 226.8 -228.7 125.3
H 0.501 -0.103 2.276 1.5 8.2 3.5
H 1.589 0.160 0.912 -0.3 8.0 3.8